Computed bonds broken and formed (isolated molecules, 298.15 K, bond dissociation enthalpies in kJ/mol, ±2 kJ/mol)

FCN1C=CNC=C1 + Cl (hydrogen chloride) → FC(Cl)N1C=CNC=C1 + [H][H] (hydrogen)
Broken: C-H in FCN1C=CNC=C1 405.9, Cl-H in Cl (hydrogen chloride) 431.1
Formed: C-Cl in FC(Cl)N1C=CNC=C1 343.5, H-H in [H][H] (hydrogen) 435.4
ΔH = 837.0 - 778.9 = 58.1 kJ/mol

O=[N+]([O-])c1cncc(O)c1 + ClCl (chlorine) → Cl (hydrogen chloride) + O=[N+]([O-])c1cnc(Cl)c(O)c1
Broken: H-C in O=[N+]([O-])c1cncc(O)c1 447.7, Cl-Cl in ClCl (chlorine) 242.0
Formed: H-Cl in Cl (hydrogen chloride) 431.1, C-Cl in O=[N+]([O-])c1cnc(Cl)c(O)c1 392.4
ΔH = 689.7 - 823.5 = -133.8 kJ/mol